Geometry and vibrations (calculated, isolated molecules, Å, at the energy minimum):

CC(C)(CN)c1ccc(Cl)c2c1CCC2, C13H18ClN

33
CC(C)(CN)c1ccc(Cl)c2c1CCC2
C -1.301 1.755 2.026
C -0.988 0.450 1.293
C -2.324 -0.233 0.978
C -0.188 -0.455 2.257
N 1.178 -0.055 2.559
C -0.210 0.688 -0.001
C -0.028 1.987 -0.494
C 0.662 2.258 -1.669
C 1.202 1.209 -2.395
Cl 2.080 1.527 -3.856
C 1.041 -0.092 -1.951
C 0.342 -0.353 -0.766
C 0.378 -1.850 -0.516
C 0.716 -2.433 -1.895
C 1.559 -1.353 -2.581
H -0.398 2.316 2.271
H -1.819 1.522 2.957
H -1.953 2.403 1.441
H -2.872 -0.426 1.903
H -2.187 -1.182 0.464
H -2.940 0.406 0.345
H -0.741 -0.503 3.198
H -0.163 -1.471 1.871
H 1.699 0.082 1.702
H 1.194 0.829 3.049
H -0.434 2.827 0.048
H 0.779 3.274 -2.017
H -0.547 -2.256 -0.116
H 1.170 -2.083 0.202
H -0.208 -2.573 -2.457
H 1.220 -3.395 -1.833
H 2.622 -1.471 -2.352
H 1.462 -1.351 -3.665

Vibrational wavenumbers, cm⁻¹: 52, 61, 112, 142, 158, 187, 204, 214, 228, 238, 263, 275, 303, 350, 354, 375, 385, 445, 502, 509, 530, 539, 563, 612, 654, 662, 744, 810, 832, 867, 871, 876, 909, 919, 935, 943, 955, 966, 986, 1026, 1034, 1060, 1110, 1128, 1152, 1158, 1167, 1203, 1205, 1224, 1237, 1252, 1266, 1295, 1311, 1328, 1352, 1353, 1377, 1397, 1398, 1420, 1429, 1483, 1488, 1492, 1497, 1506, 1508, 1513, 1515, 1526, 1618, 1630, 1667, 3021, 3030, 3031, 3033, 3050, 3054, 3103, 3104, 3108, 3112, 3112, 3118, 3120, 3132, 3203, 3222, 3496, 3582
Zero-point energy: 7.779 eV
Entropy at 298.15 K (vibrations below 60 cm^-1 counted as 60): 498.0 J/(mol K)
Rotational constants (GHz): 0.877, 0.373, 0.307

C/C(=C\c1cccs1)P(C)C, C9H13PS

24
C/C(=C\c1cccs1)P(C)C
C 0.679 1.127 0.253
C 0.453 -0.291 -0.190
C -0.742 -0.913 -0.118
C -2.005 -0.370 0.359
C -2.457 0.924 0.501
C -3.790 0.999 0.978
C -4.342 -0.233 1.194
S -3.246 -1.484 0.812
P 1.813 -1.293 -0.889
C 3.078 -1.161 0.440
C 2.536 -0.085 -2.073
H 1.728 1.310 0.482
H 0.093 1.358 1.142
H 0.392 1.834 -0.528
H -0.780 -1.948 -0.443
H -1.871 1.790 0.242
H -4.317 1.925 1.148
H -5.330 -0.465 1.553
H 3.281 -0.133 0.742
H 2.754 -1.731 1.309
H 4.005 -1.601 0.073
H 1.842 0.076 -2.896
H 2.770 0.873 -1.609
H 3.454 -0.507 -2.483

Vibrational wavenumbers, cm⁻¹: 23, 45, 100, 117, 164, 195, 199, 217, 233, 244, 283, 302, 342, 424, 473, 522, 587, 597, 670, 703, 711, 719, 760, 816, 824, 841, 870, 873, 910, 912, 919, 965, 997, 1040, 1069, 1095, 1128, 1165, 1276, 1313, 1326, 1374, 1396, 1412, 1465, 1466, 1467, 1477, 1480, 1497, 1503, 1560, 1648, 3026, 3029, 3031, 3092, 3113, 3115, 3119, 3128, 3129, 3142, 3219, 3244, 3256
Zero-point energy: 5.292 eV
Entropy at 298.15 K (vibrations below 60 cm^-1 counted as 60): 467.4 J/(mol K)
Rotational constants (GHz): 2.148, 0.371, 0.344

CO[C@]1(Cl)CC[C@@H](N(C)C)C1, C8H16ClNO

27
CO[C@]1(Cl)CC[C@@H](N(C)C)C1
C -1.606 3.497 -0.536
O -1.770 2.139 -0.160
C -0.639 1.517 0.325
Cl -0.163 2.276 1.936
C 0.595 1.571 -0.578
C 1.339 0.289 -0.231
C 0.210 -0.740 -0.140
N 0.569 -1.949 0.583
C -0.546 -2.882 0.594
C 1.727 -2.592 -0.015
C -0.934 0.028 0.546
H -2.580 3.834 -0.876
H -1.284 4.096 0.315
H -0.884 3.599 -1.348
H 1.181 2.476 -0.451
H 0.239 1.522 -1.611
H 1.820 0.381 0.745
H 2.094 0.036 -0.972
H -0.097 -0.998 -1.170
H -0.842 -3.185 -0.423
H -0.265 -3.774 1.150
H -1.409 -2.434 1.082
H 2.602 -1.953 0.068
H 1.933 -3.520 0.515
H 1.567 -2.832 -1.079
H -0.945 -0.208 1.607
H -1.912 -0.195 0.125

Vibrational wavenumbers, cm⁻¹: 29, 89, 116, 155, 181, 200, 248, 255, 276, 312, 318, 348, 383, 400, 432, 484, 519, 540, 571, 662, 796, 850, 892, 936, 956, 1007, 1032, 1057, 1068, 1089, 1105, 1133, 1152, 1172, 1182, 1187, 1208, 1243, 1248, 1255, 1277, 1302, 1313, 1325, 1356, 1366, 1400, 1442, 1471, 1476, 1482, 1487, 1498, 1501, 1503, 1507, 1512, 1518, 1519, 2886, 2931, 2937, 3034, 3036, 3056, 3083, 3086, 3088, 3106, 3119, 3133, 3134, 3137, 3143, 3159
Zero-point energy: 6.473 eV
Entropy at 298.15 K (vibrations below 60 cm^-1 counted as 60): 447.5 J/(mol K)
Rotational constants (GHz): 1.819, 0.526, 0.520

C=COCOc1nsc(NC#CNN)n1, C7H9N5O2S

24
C=COCOc1nsc(NC#CNN)n1
C -1.962 1.399 -4.277
C -2.190 1.993 -3.108
O -1.277 2.318 -2.144
C 0.068 2.191 -2.485
O 0.482 0.842 -2.581
C 0.624 0.171 -1.425
N 0.775 -1.123 -1.482
S 0.970 -1.657 0.077
C 0.821 -0.061 0.697
N 0.885 0.240 2.028
C 1.055 -0.713 2.960
C 1.249 -1.748 3.563
N 1.369 -2.878 4.265
N 0.242 -3.400 4.957
N 0.640 0.838 -0.234
H -0.992 1.044 -4.585
H -2.801 1.238 -4.934
H -3.178 2.292 -2.793
H 0.255 2.606 -3.474
H 0.623 2.704 -1.708
H 0.764 1.206 2.282
H 2.214 -2.997 4.794
H -0.301 -2.630 5.331
H -0.334 -3.875 4.275

Vibrational wavenumbers, cm⁻¹: 23, 28, 34, 49, 86, 93, 114, 162, 181, 217, 238, 258, 293, 344, 370, 408, 432, 449, 458, 490, 548, 608, 611, 624, 652, 670, 716, 744, 755, 842, 860, 872, 910, 957, 988, 1002, 1051, 1116, 1182, 1187, 1229, 1295, 1329, 1332, 1356, 1381, 1386, 1434, 1449, 1466, 1478, 1511, 1557, 1609, 1686, 1690, 2295, 3086, 3172, 3180, 3216, 3277, 3476, 3570, 3623, 3628
Zero-point energy: 4.794 eV
Entropy at 298.15 K (vibrations below 60 cm^-1 counted as 60): 528.5 J/(mol K)
Rotational constants (GHz): 1.522, 0.203, 0.198

CC(=O)CN(C)C(=O)CS(C)(=O)=O, C7H13NO4S

26
CC(=O)CN(C)C(=O)CS(C)(=O)=O
C -2.866 1.007 -0.257
C -1.680 0.351 0.386
O -1.149 0.770 1.389
C -1.156 -0.902 -0.312
N -0.017 -1.483 0.352
C -0.271 -2.146 1.624
C 1.270 -1.126 0.105
O 2.178 -1.382 0.879
C 1.613 -0.445 -1.212
S 1.436 1.337 -1.229
C 1.899 1.837 0.393
O 2.388 1.843 -2.170
O 0.040 1.636 -1.415
H -3.646 0.277 -0.471
H -2.540 1.442 -1.202
H -3.250 1.788 0.391
H -0.924 -0.631 -1.340
H -1.960 -1.641 -0.348
H -0.308 -1.426 2.440
H -1.226 -2.663 1.554
H 0.521 -2.861 1.815
H 2.666 -0.642 -1.390
H 1.026 -0.783 -2.064
H 1.159 1.472 1.102
H 2.890 1.449 0.613
H 1.905 2.924 0.365

Vibrational wavenumbers, cm⁻¹: 55, 76, 85, 93, 97, 112, 120, 154, 191, 213, 245, 266, 294, 328, 356, 396, 418, 449, 452, 465, 512, 572, 607, 709, 737, 799, 818, 838, 860, 925, 980, 985, 993, 1008, 1075, 1108, 1147, 1170, 1189, 1210, 1260, 1277, 1316, 1363, 1368, 1377, 1398, 1442, 1444, 1454, 1466, 1472, 1475, 1484, 1488, 1490, 1532, 1718, 1787, 3044, 3050, 3056, 3058, 3086, 3122, 3130, 3130, 3162, 3166, 3167, 3167, 3176
Zero-point energy: 5.656 eV
Entropy at 298.15 K (vibrations below 60 cm^-1 counted as 60): 507.4 J/(mol K)
Rotational constants (GHz): 0.940, 0.661, 0.476

O=C(CNc1nnn[nH]1)NCS[C@H]1CC[C@H]2NCOC[C@H]21, C11H19N7O2S

40
O=C(CNc1nnn[nH]1)NCS[C@H]1CC[C@H]2NCOC[C@H]21
O 0.876 2.001 -1.822
C 1.231 2.247 -0.680
C 0.682 3.464 0.054
N 1.048 3.526 1.457
C 0.230 2.932 2.391
N 0.161 3.274 3.660
N -0.712 2.393 4.218
N -1.158 1.561 3.348
N -0.569 1.883 2.168
N 2.108 1.496 0.014
C 2.600 0.242 -0.489
S 1.609 -1.212 -0.034
C 0.670 -1.597 -1.563
C 0.742 -3.112 -1.792
C -0.304 -3.683 -0.819
C -1.359 -2.573 -0.639
N -1.495 -2.204 0.773
C -2.153 -0.948 0.945
O -1.500 0.140 0.271
C -1.477 -0.077 -1.135
C -0.854 -1.408 -1.516
H -0.401 3.457 -0.095
H 1.071 4.343 -0.455
H 1.375 4.420 1.783
H -0.784 1.323 1.337
H 2.293 1.768 0.966
H 2.658 0.298 -1.573
H 3.592 0.071 -0.081
H 1.131 -1.015 -2.360
H 1.738 -3.517 -1.636
H 0.445 -3.316 -2.823
H 0.153 -3.901 0.147
H -0.740 -4.611 -1.180
H -2.346 -2.892 -0.978
H -0.584 -2.162 1.212
H -2.175 -0.672 1.996
H -3.173 -1.022 0.555
H -0.940 0.756 -1.581
H -2.512 -0.064 -1.498
H -1.178 -1.608 -2.544

Vibrational wavenumbers, cm⁻¹: 13, 24, 48, 74, 83, 92, 100, 113, 132, 167, 172, 217, 243, 252, 292, 315, 333, 358, 380, 393, 406, 417, 453, 513, 548, 565, 591, 606, 643, 646, 687, 696, 702, 730, 742, 751, 764, 796, 815, 823, 842, 878, 898, 911, 932, 967, 994, 1001, 1012, 1014, 1027, 1044, 1062, 1075, 1082, 1106, 1111, 1120, 1137, 1158, 1159, 1189, 1190, 1211, 1245, 1251, 1266, 1272, 1293, 1298, 1302, 1305, 1319, 1335, 1337, 1340, 1362, 1363, 1380, 1390, 1399, 1410, 1436, 1452, 1455, 1489, 1491, 1504, 1506, 1513, 1524, 1547, 1567, 1654, 1742, 2988, 3007, 3020, 3043, 3043, 3044, 3056, 3086, 3092, 3116, 3122, 3125, 3136, 3139, 3153, 3293, 3526, 3607, 3618
Zero-point energy: 9.037 eV
Entropy at 298.15 K (vibrations below 60 cm^-1 counted as 60): 587.4 J/(mol K)
Rotational constants (GHz): 0.465, 0.223, 0.183